# Computed geometry (gas phase, Å, at the energy minimum)

35
C17H18
H -0.98 2.07 1.04
H 0.86 -0.81 -0.69
C 1.00 2.56 -0.85
C 1.07 1.77 0.46
H -2.32 -2.39 0.46
H -1.62 2.05 -1.36
C 3.42 3.45 -1.55
H -2.50 -3.75 2.51
C 0.72 -2.75 2.81
H -2.53 -0.76 -4.35
H -0.24 0.66 1.77
H -0.64 -1.50 -1.28
H 1.75 -1.49 1.41
C 0.81 -1.98 1.65
C 2.32 3.06 -1.23
C -0.19 -0.98 -0.44
C -0.31 1.23 0.84
C -1.47 -2.48 1.12
H -0.55 -3.99 4.02
H 4.38 3.79 -1.83
H -1.95 0.13 0.03
H 0.34 3.42 -0.69
C -2.09 -0.20 -3.56
C 0.40 1.71 -1.97
C -0.92 0.36 -0.26
H 1.45 2.41 1.26
H 1.58 -2.86 3.46
C -1.60 0.43 -2.66
C -0.28 -1.84 0.79
C -0.48 -3.39 3.12
H 0.31 2.30 -2.88
C -0.98 1.18 -1.56
H 1.78 0.96 0.34
C -1.57 -3.25 2.27
H 1.07 0.88 -2.19
SMILES: C#C[C@@H]1CC[C@H](Cc2ccccc2)[C@H](C#C)C1

20
C8H10Cl2
Cl -0.87 -0.56 -3.44
H 1.03 -1.35 -1.45
C -0.21 1.28 0.16
C 0.94 0.59 3.43
C 0.66 0.20 0.81
H -1.86 -0.41 -1.33
H 1.66 0.25 0.35
C -0.30 1.07 -1.35
H 0.69 1.18 -1.80
H 1.05 0.75 4.48
Cl -1.46 -1.49 1.25
C 0.03 -1.40 -1.03
C 0.82 0.41 2.25
H 0.80 -1.95 0.91
H -1.20 1.25 0.61
C -0.83 -0.31 -1.66
H -0.39 -2.38 -1.25
C 0.14 -1.20 0.48
H 0.22 2.26 0.38
H -0.94 1.83 -1.80
SMILES: C#C[C@@H]1CC[C@@H](Cl)C[C@@H]1Cl

20
C8H10Cl2
H 1.94 1.46 -0.09
C 0.54 0.62 1.33
C 0.48 0.31 -1.18
H 0.34 2.19 -0.14
H -2.43 -0.83 0.32
C -0.93 0.29 1.40
Cl -1.32 -0.47 2.97
H 0.81 1.30 2.14
C 0.88 1.24 -0.03
C 1.97 -1.90 -1.13
C -1.02 0.01 -1.06
H -1.52 1.21 1.37
H -0.84 -1.59 0.36
H 1.12 -0.29 1.47
C -1.36 -0.63 0.27
H 0.65 0.83 -2.13
H 2.56 -2.78 -1.11
H -1.56 0.95 -1.17
C 1.29 -0.91 -1.18
Cl -1.58 -1.02 -2.41
SMILES: C#C[C@@H]1CC[C@H](Cl)C[C@@H]1Cl

34
C12H19NO2
C -3.92 0.39 2.24
C -0.69 0.12 0.50
H 1.51 -3.56 -0.15
C -0.69 2.55 0.02
H -0.07 -2.81 -0.27
H 0.86 -3.13 -1.74
H -4.44 -0.34 1.63
N 1.57 -1.51 -0.54
C -2.44 0.23 2.08
H -1.03 0.42 -1.59
C -1.24 3.45 -0.56
H -1.13 -1.25 -1.08
H 1.95 2.33 0.38
H -1.73 4.24 -1.07
C 0.90 -0.49 -1.34
H 3.40 -2.47 -0.34
H 2.60 0.86 -1.51
H -0.24 -0.61 1.17
C 2.97 -1.63 -0.88
C -0.57 -0.33 -0.94
H -0.02 1.68 1.80
H -4.21 1.38 1.88
H 0.94 -0.77 -2.41
O -2.09 0.21 0.78
H 3.13 -1.81 -1.96
H 1.98 0.66 0.92
C 0.01 1.47 0.73
C 1.56 0.88 -1.17
H -4.19 0.29 3.28
H 3.52 -0.74 -0.60
H 1.04 1.59 -1.82
C 0.93 -2.81 -0.69
O -1.65 0.15 2.99
C 1.47 1.36 0.27
SMILES: C#C[C@@H]1CC[C@@H](N(C)C)C[C@@H]1OC(C)=O

34
C12H19NO2
O -0.38 -2.17 0.28
C -1.00 1.90 -0.65
C -1.67 -0.53 -0.86
H -0.50 2.89 1.84
H 0.99 1.35 -1.15
H -0.42 -4.73 0.59
H 1.02 3.67 2.25
C -2.25 -1.54 -1.75
C 0.58 2.76 1.85
H -0.95 2.86 -1.17
C 0.41 1.49 -0.23
C 2.53 2.36 0.54
C -1.62 0.84 -1.55
H 2.99 3.24 0.99
H 1.35 -0.20 0.77
H -3.12 -3.08 -3.17
C -0.26 -0.92 -0.42
H -2.63 1.12 -1.84
H -1.05 0.75 -2.47
H -0.26 0.20 1.38
N 1.09 2.55 0.51
C 0.71 -2.96 0.28
H 2.91 2.24 -0.47
H 0.82 1.94 2.54
H 2.84 1.48 1.13
C -2.71 -2.36 -2.51
H 0.22 -4.01 2.06
H -2.29 -0.46 0.04
C 0.45 -4.23 1.02
H 0.37 -1.09 -1.30
H -1.63 2.04 0.23
O 1.75 -2.66 -0.24
H 1.32 -4.87 0.97
C 0.35 0.13 0.48
SMILES: C#C[C@@H]1CC[C@@H](N(C)C)C[C@H]1OC(C)=O

34
C12H19NO2
O -1.25 -1.66 3.24
H -0.27 2.09 -1.03
C 1.18 0.57 -0.60
N 1.73 0.59 -1.96
C 0.49 1.90 -0.27
H -2.88 -3.62 3.12
C -0.15 1.87 1.11
C 0.18 -0.57 -0.44
H 2.19 2.64 -2.08
C -3.27 1.11 -0.33
H 0.62 1.74 1.88
H 2.01 0.42 0.12
C 2.68 1.67 -2.14
H 3.49 1.64 -1.40
H 3.17 -0.94 -1.55
H -1.51 0.69 2.29
O -1.33 -1.70 0.99
H -0.61 -0.47 -1.19
H 2.86 -0.57 -3.26
H 1.67 -1.48 -2.35
H -2.20 -4.08 1.54
C -1.16 0.73 1.26
C -2.64 -3.28 2.13
C -0.44 -0.57 0.95
H 1.20 2.72 -0.30
C -2.33 0.93 0.39
C -1.67 -2.13 2.22
H 3.13 1.59 -3.13
H 0.33 -0.72 1.71
H -3.54 -2.95 1.61
C 2.39 -0.67 -2.29
H -4.11 1.26 -0.96
H -0.64 2.82 1.32
H 0.66 -1.54 -0.58
SMILES: C#C[C@@H]1CC[C@H](N(C)C)C[C@@H]1OC(C)=O